**Calculated reaction thermochemistry (isolated molecules, 298.15 K, machine-learned potential, ±3 kJ/mol)**

reaction	heat of reaction (kJ/mol)	ΔG (kJ/mol)	log10 K
CCc1cccc(N)n1 + ClCl (chlorine) -> CC(Cl)c1cccc(N)n1 + Cl (hydrogen chloride)	-125.6	-121.7	21.3
CCc1cccc(N)n1 + ClCl (chlorine) -> CCc1cc(Cl)cc(N)n1 + Cl (hydrogen chloride)	-125.1	-122.9	21.5
CCc1cccc(N)n1 + O[N+](=O)[O-] (nitric acid) -> CCc1nc(N)ccc1[N+](=O)[O-] + O (water)	-120.0	-112.7	19.7
CCc1cccc(N)n1 + O[N+](=O)[O-] (nitric acid) -> CCc1cc([N+](=O)[O-])cc(N)n1 + O (water)	-123.4	-117.6	20.6
CCc1cccc(O)n1 + ClCl (chlorine) -> CCc1ccc(Cl)c(O)n1 + Cl (hydrogen chloride)	-112.1	-109.9	19.3
CCc1cccc(O)n1 + ClCl (chlorine) -> CCc1nc(O)ccc1Cl + Cl (hydrogen chloride)	-117.6	-115.0	20.1
CCc1cccc(O)n1 + ClCl (chlorine) -> CC(Cl)c1cccc(O)n1 + Cl (hydrogen chloride)	-123.7	-119.7	21.0
CCc1cccc(O)n1 + O[N+](=O)[O-] (nitric acid) -> CCc1nc(O)ccc1[N+](=O)[O-] + O (water)	-114.2	-106.6	18.7
CCc1cccc(S)n1 + O[N+](=O)[O-] (nitric acid) -> CCc1ccc([N+](=O)[O-])c(S)n1 + O (water)	-114.4	-106.5	18.7
CCc1cccc(S)n1 + ClCl (chlorine) -> CCc1cc(Cl)cc(S)n1 + Cl (hydrogen chloride)	-122.7	-120.5	21.1
CCc1cccc(S)n1 + ClCl (chlorine) -> CC(Cl)c1cccc(S)n1 + Cl (hydrogen chloride)	-124.1	-120.0	21.0
CSc1cccc(F)n1 + OO (hydrogen peroxide) -> CS(=O)c1cccc(F)n1 + O (water)	-202.0	-195.5	34.2
CSc1cccc(F)n1 + O[N+](=O)[O-] (nitric acid) -> CSc1cc([N+](=O)[O-])cc(F)n1 + O (water)	-111.7	-105.9	18.6
CSc1cccc(F)n1 + ClCl (chlorine) -> CSc1cc(Cl)cc(F)n1 + Cl (hydrogen chloride)	-119.3	-117.3	20.6
CSc1cccc(F)n1 + O[N+](=O)[O-] (nitric acid) -> CSc1nc(F)ccc1[N+](=O)[O-] + O (water)	-109.6	-100.9	17.7